# Bond dissociation enthalpies, computed (gas phase, 298.15 K, some bonds left out, ±0.6 kcal/mol)

## C=NC(=O)CCN

bond	radicals formed	bond dissociation enthalpy (kcal/mol)
N-H	C=NC(=O)CC[NH] + [H]	100.8
C-H	[CH]=NC(=O)CCN + [H]	98.1
C-H	C=NC(=O)[CH]CN + [H]	93.8
C-H	C=NC(=O)C[CH]N + [H]	92.8
C-N	[CH2]CC(=O)N=C + [NH2]	86.9
C-C	[CH2]C(=O)N=C + [CH2]N	78.9
C-N	C=[N] + NCC[C]=O	74.5
C-C	C=N[C]=O + [CH2]CN	72.2

## C#Cc1ccncc1OC(C)=O

bond	radicals formed	bond dissociation enthalpy (kcal/mol)
C-C	[C]#C + CC(=O)Oc1[c]ccnc1	139.3
C-H	[C]#Cc1ccncc1OC(C)=O + [H]	132.5
C-H	C#Cc1[c]cncc1OC(C)=O + [H]	114.4
C-H	C#Cc1c[c]ncc1OC(C)=O + [H]	108.4
C-H	C#Cc1ccn[c]c1OC(C)=O + [H]	108.4
C-O	C#Cc1[c]cncc1 + CC([O])=O	100.7
C-H	C#Cc1ccncc1OC([CH2])=O + [H]	98.7
C-C	C#Cc1ccncc1O[C]=O + [CH3]	94.7
C-O	C#Cc1ccncc1[O] + C[C]=O	76.3

## C(#CC1CCCCOC1)c1ccncn1

bond	radicals formed	bond dissociation enthalpy (kcal/mol)
C-C	[C]#CC1CCCCOC1 + [c]1ccncn1	132.7
C-C	[C]#Cc1ccncn1 + [CH]1CCCCOC1	123.3
C-H	C(#CC1CCCCOC1)c1[c]cncn1 + [H]	114.7
C-H	C(#CC1CCCCOC1)c1ccn[c]n1 + [H]	108.7
C-H	C(#CC1CCCCOC1)c1c[c]ncn1 + [H]	107.0
C-H	C(#CC1[CH]CCCOC1)c1ccncn1 + [H]	98.5
C-H	C(#CC1C[CH]CCOC1)c1ccncn1 + [H]	97.1
C-H	C(#CC1CC[CH]COC1)c1ccncn1 + [H]	96.7
C-H	C(#CC1[CH]OCCCC1)c1ccncn1 + [H]	95.5
C-H	C(#CC1CCC[CH]OC1)c1ccncn1 + [H]	94.2
C-H	C(#Cc1ccncn1)[C]1CCCCOC1 + [H]	82.0

## C=CCCC(N=O)NC(C)=O

bond	radicals formed	bond dissociation enthalpy (kcal/mol)
C-H	[CH]=CCCC(N=O)NC(C)=O + [H]	111.2
C-H	C=[C]CCC(N=O)NC(C)=O + [H]	107.4
C-C	[CH]=C + [CH2]CC(N=O)NC(C)=O	100.5
C-H	C=CC[CH]C(N=O)NC(C)=O + [H]	98.6
C-H	[CH2]C(=O)NC(CCC=C)N=O + [H]	98.4
C-N	C=CCCC([NH])N=O + C[C]=O	96.0
C-C	C=CCCC(N=O)N[C]=O + [CH3]	88.6
C-H	C=C[CH]CC(N=O)NC(C)=O + [H]	84.3
C-H	C=CCC[C](N=O)NC(C)=O + [H]	69.4
C-N	C=CCC[CH]N=O + CC([NH])=O	68.0
C-C	[CH2]CC=C + CC(=O)N[CH]N=O	60.1
C-N	C=CCC[CH]NC(C)=O + [N]=O	36.0

## O=C1NC(=O)C([N+](=O)[O-])N1

bond	radicals formed	bond dissociation enthalpy (kcal/mol)
N-H	O=C1[N]C(=O)C([N+](=O)[O-])N1 + [H]	120.7
N-H	O=C1[N]C([N+](=O)[O-])C(=O)N1 + [H]	112.6
C-H	O=C1N[C]([N+](=O)[O-])C(=O)N1 + [H]	86.5
C-N	O=C1[CH]NC(=O)N1 + O=[N+][O-]	40.4

## CC#CCC(=NC)c1ccc(C)cc1

bond	radicals formed	bond dissociation enthalpy (kcal/mol)
C-C	[CH3] + [C]#CCC(=NC)c1ccc(C)cc1	125.9
C-C	[C]#CC + [CH2]C(=NC)c1ccc(C)cc1	113.4
C-H	CC#CCC(=NC)c1c[c]c(C)cc1 + [H]	112.2
C-H	CC#CCC(=NC)c1[c]cc(C)cc1 + [H]	111.4
C-C	CC#CCC(=NC)c1cc[c]cc1 + [CH3]	103.4
C-C	CC#CC[C]=NC + Cc1cc[c]cc1	102.4
C-H	[CH2]C#CCC(=NC)c1ccc(C)cc1 + [H]	90.9
C-H	[CH2]c1ccc(C(CC#CC)=NC)cc1 + [H]	88.5
C-H	[CH2]N=C(CC#CC)c1ccc(C)cc1 + [H]	83.3
C-H	CC#C[CH]C(=NC)c1ccc(C)cc1 + [H]	81.2
C-C	[CH2]C#CC + CN=[C]c1ccc(C)cc1	73.7
C-N	CC#CCC(=[N])c1ccc(C)cc1 + [CH3]	73.1

## C[Si](C)(C)c1cc(NO)c(NC(=O)c2ccccc2)o1

bond	radicals formed	bond dissociation enthalpy (kcal/mol)
C-H	C[Si](C)(C)c1[c]c(NO)c(NC(=O)c2ccccc2)o1 + [H]	119.9
C-N	C[Si](C)(C)c1cc(NO)[c]o1 + [NH]C(=O)c1ccccc1	118.1
C-Si	C[Si](C)C + O=C(Nc1o[c]cc1NO)c1ccccc1	113.7
C-H	C[Si](C)(C)c1cc(NO)c(NC(=O)c2c[c]ccc2)o1 + [H]	112.9
C-H	C[Si](C)(C)c1cc(NO)c(NC(=O)c2cc[c]cc2)o1 + [H]	112.9
C-H	C[Si](C)(C)c1cc(NO)c(NC(=O)c2[c]cccc2)o1 + [H]	110.5
C-C	C[Si](C)(C)c1cc(NO)c(N[C]=O)o1 + [c]1ccccc1	103.5
C-H	[CH2][Si](C)(C)c1cc(NO)c(NC(=O)c2ccccc2)o1 + [H]	101.5
C-Si	[CH3] + C[Si](C)c1cc(NO)c(NC(=O)c2ccccc2)o1	91.4
C-N	C[Si](C)(C)c1c[c]c(NC(=O)c2ccccc2)o1 + [NH]O	90.5
N-H	C[Si](C)(C)c1cc(NO)c([N]C(=O)c2ccccc2)o1 + [H]	75.6
N-H	C[Si](C)(C)c1cc([N]O)c(NC(=O)c2ccccc2)o1 + [H]	74.0
O-H	C[Si](C)(C)c1cc(N[O])c(NC(=O)c2ccccc2)o1 + [H]	71.3
C-N	C[Si](C)(C)c1cc(NO)c([NH])o1 + O=[C]c1ccccc1	66.6
N-O	C[Si](C)(C)c1cc([NH])c(NC(=O)c2ccccc2)o1 + [OH]	45.2

## FC(F)(F)c1ccc(CC(Br)Br)cc1

bond	radicals formed	bond dissociation enthalpy (kcal/mol)
C-F	[F] + F[C](F)c1ccc(CC(Br)Br)cc1	119.0
C-H	FC(F)(F)c1[c]cc(CC(Br)Br)cc1 + [H]	114.3
C-H	FC(F)(F)c1c[c]c(CC(Br)Br)cc1 + [H]	113.1
C-C	F[C](F)F + BrC(Br)Cc1cc[c]cc1	110.5
C-C	FC(F)(F)c1cc[c]cc1 + [CH2]C(Br)Br	102.3
C-H	FC(F)(F)c1ccc(C[C](Br)Br)cc1 + [H]	95.8
C-H	FC(F)(F)c1ccc([CH]C(Br)Br)cc1 + [H]	88.6
C-C	[CH2]c1ccc(C(F)(F)F)cc1 + Br[CH]Br	76.4
C-Br	FC(F)(F)c1ccc(C[CH]Br)cc1 + [Br]	66.1